**Bond lengths and angles, calculated (gas phase, atoms numbered as in the SMILES, hydrogens last)**

CC(C)/C=C\c1cccc(CC(=O)O)c1

bond: length (Å)
- C1-C2: 1.528
- C2-C3: 1.528
- C2-C4: 1.500
- C4=C5: 1.340
- C5-C6: 1.473
- C6:C7: 1.399
- C7:C8: 1.387
- C8:C9: 1.392
- C9:C10: 1.391
- C10-C11: 1.501
- C11-C12: 1.510
- C12=O13: 1.201
- C12-O14: 1.350
- C10:C15: 1.393
- C15:C6: 1.394
- C1-H16: 1.090
- C1-H17: 1.092
- C1-H18: 1.089
- C2-H19: 1.090
- C3-H20: 1.090
- C3-H21: 1.090
- C3-H22: 1.092
- C4-H23: 1.087
- C5-H24: 1.085
- C7-H25: 1.082
- C8-H26: 1.081
- C9-H27: 1.082
- C11-H28: 1.089
- C11-H29: 1.093
- O14-H30: 0.966
- C15-H31: 1.081

angle: value (degrees)
- C1-C2-C3: 110.1
- C1-C2-C4: 109.4
- C3-C2-C4: 110.8
- C2-C4-C5: 128.1
- C4-C5-C6: 126.6
- C5-C6-C7: 119.7
- C5-C6-C15: 121.8
- C7-C6-C15: 118.5
- C6-C7-C8: 120.6
- C7-C8-C9: 120.1
- C8-C9-C10: 120.1
- C9-C10-C11: 120.5
- C9-C10-C15: 119.2
- C11-C10-C15: 120.3

NC(=O)[C@@H](N)C(=O)NCOc1ccccc1

bond: length (Å)
- N1-C2: 1.346
- C2=O3: 1.217
- C2-C4: 1.543
- C4-N5: 1.449
- C4-C6: 1.531
- C6=O7: 1.227
- C6-N8: 1.342
- N8-C9: 1.435
- C9-O10: 1.409
- O10-C11: 1.372
- C11:C12: 1.390
- C12:C13: 1.395
- C13:C14: 1.387
- C14:C15: 1.393
- C15:C16: 1.385
- C16:C11: 1.394
- N1-H17: 1.004
- N1-H18: 1.009
- C4-H19: 1.092
- N5-H20: 1.016
- N5-H21: 1.008
- N8-H22: 1.012
- C9-H23: 1.088
- C9-H24: 1.086
- C12-H25: 1.080
- C13-H26: 1.081
- C14-H27: 1.080
- C15-H28: 1.081
- C16-H29: 1.080

angle: value (degrees)
- N1-C2-O3: 124.5
- N1-C2-C4: 115.2
- O3-C2-C4: 120.2
- C2-C4-N5: 109.4
- C2-C4-C6: 109.8
- N5-C4-C6: 112.9
- C4-C6-O7: 120.9
- C4-C6-N8: 114.2
- O7-C6-N8: 124.9
- C6-N8-C9: 124.1
- N8-C9-O10: 112.0
- C9-O10-C11: 118.4
- O10-C11-C12: 124.5
- O10-C11-C16: 115.0

C=C[C@@H](O/C=C/C(=C)C)C(N)=O

bond: length (Å)
- C1=C2: 1.330
- C2-C3: 1.495
- C3-O4: 1.424
- O4-C5: 1.364
- C5=C6: 1.340
- C6-C7: 1.461
- C7=C8: 1.341
- C7-C9: 1.501
- C3-C10: 1.533
- C10-N11: 1.355
- C10=O12: 1.213
- C1-H13: 1.081
- C1-H14: 1.080
- C2-H15: 1.083
- C3-H16: 1.090
- C5-H17: 1.080
- C6-H18: 1.082
- C8-H19: 1.081
- C8-H20: 1.081
- C9-H21: 1.091
- C9-H22: 1.091
- C9-H23: 1.087
- N11-H24: 1.004
- N11-H25: 1.004

angle: value (degrees)
- C1-C2-C3: 122.9
- C2-C3-O4: 107.2
- C2-C3-C10: 109.8
- O4-C3-C10: 111.9
- C3-O4-C5: 116.3
- O4-C5-C6: 127.3
- C5-C6-C7: 122.8
- C6-C7-C8: 119.8
- C6-C7-C9: 119.0
- C8-C7-C9: 121.3
- C3-C10-N11: 114.5
- C3-C10-O12: 121.0
- N11-C10-O12: 124.4

C=C[C@@H](O/C=C\C(=C)C)C(N)=O

bond: length (Å)
- C1=C2: 1.330
- C2-C3: 1.497
- C3-O4: 1.429
- O4-C5: 1.363
- C5=C6: 1.340
- C6-C7: 1.460
- C7=C8: 1.342
- C7-C9: 1.503
- C3-C10: 1.528
- C10-N11: 1.351
- C10=O12: 1.214
- C1-H13: 1.080
- C1-H14: 1.082
- C2-H15: 1.084
- C3-H16: 1.093
- C5-H17: 1.082
- C6-H18: 1.082
- C8-H19: 1.081
- C8-H20: 1.081
- C9-H21: 1.090
- C9-H22: 1.090
- C9-H23: 1.088
- N11-H24: 1.003
- N11-H25: 1.003

angle: value (degrees)
- C1-C2-C3: 123.2
- C2-C3-O4: 111.2
- C2-C3-C10: 110.3
- O4-C3-C10: 108.2
- C3-O4-C5: 114.7
- O4-C5-C6: 123.9
- C5-C6-C7: 129.3
- C6-C7-C8: 119.1
- C6-C7-C9: 120.3
- C8-C7-C9: 120.6
- C3-C10-N11: 115.4
- C3-C10-O12: 120.0
- N11-C10-O12: 124.5

O=S(=O)(N[C@@H]1CC[C@@]2(CO)[C@H]3NCOCC[C@@]32C1)[C@@H]1C[C@H]1/C=N/O

bond: length (Å)
- O1=S2: 1.429
- S2=O3: 1.427
- S2-N4: 1.616
- N4-C5: 1.472
- C5-C6: 1.540
- C6-C7: 1.535
- C7-C8: 1.520
- C8-C9: 1.505
- C9-O10: 1.425
- C8-C11: 1.498
- C11-N12: 1.436
- N12-C13: 1.460
- C13-O14: 1.427
- O14-C15: 1.431
- C15-C16: 1.559
- C16-C17: 1.512
- C17-C18: 1.521
- S2-C19: 1.764
- C19-C20: 1.495
- C20-C21: 1.504
- C21-C22: 1.467
- C22=N23: 1.275
- N23-O24: 1.401
- C18-C5: 1.531
- C21-C19: 1.514
- C17-C8: 1.540
- C17-C11: 1.498
- N4-H25: 1.019
- C5-H26: 1.088
- C6-H27: 1.089
- C6-H28: 1.091
- C7-H29: 1.092
- C7-H30: 1.091
- C9-H31: 1.090
- C9-H32: 1.094
- O10-H33: 0.968
- C11-H34: 1.087
- N12-H35: 1.012
- C13-H36: 1.087
- C13-H37: 1.094
- C15-H38: 1.094
- C15-H39: 1.089
- C16-H40: 1.089
- C16-H41: 1.092
- C18-H42: 1.093
- C18-H43: 1.087
- C19-H44: 1.081
- C20-H45: 1.080
- C20-H46: 1.078
- C21-H47: 1.081
- C22-H48: 1.088
- O24-H49: 0.960

angle: value (degrees)
- O1-S2-O3: 121.9
- O1-S2-N4: 106.4
- O1-S2-C19: 105.9
- O3-S2-N4: 108.0
- O3-S2-C19: 106.9
- N4-S2-C19: 106.9
- S2-N4-C5: 121.4
- N4-C5-C6: 112.4
- N4-C5-C18: 107.6
- C6-C5-C18: 110.1
- C5-C6-C7: 112.3
- C6-C7-C8: 114.1
- C7-C8-C9: 116.1
- C7-C8-C11: 118.7

O=S(=O)(N[C@@H]1CC[C@]2(CO)[C@@H]3NCOCC[C@]32C1)[C@H]1C[C@@H]1/C=N\O

bond: length (Å)
- O1=S2: 1.428
- S2=O3: 1.426
- S2-N4: 1.621
- N4-C5: 1.467
- C5-C6: 1.543
- C6-C7: 1.529
- C7-C8: 1.513
- C8-C9: 1.499
- C9-O10: 1.423
- C8-C11: 1.501
- C11-N12: 1.433
- N12-C13: 1.469
- C13-O14: 1.426
- O14-C15: 1.427
- C15-C16: 1.546
- C16-C17: 1.511
- C17-C18: 1.522
- S2-C19: 1.760
- C19-C20: 1.495
- C20-C21: 1.502
- C21-C22: 1.470
- C22=N23: 1.278
- N23-O24: 1.405
- C18-C5: 1.530
- C21-C19: 1.513
- C17-C8: 1.535
- C17-C11: 1.496
- N4-H25: 1.011
- C5-H26: 1.090
- C6-H27: 1.090
- C6-H28: 1.090
- C7-H29: 1.090
- C7-H30: 1.090
- C9-H31: 1.096
- C9-H32: 1.093
- O10-H33: 0.958
- C11-H34: 1.085
- N12-H35: 1.011
- C13-H36: 1.088
- C13-H37: 1.091
- C15-H38: 1.089
- C15-H39: 1.095
- C16-H40: 1.090
- C16-H41: 1.095
- C18-H42: 1.092
- C18-H43: 1.089
- C19-H44: 1.081
- C20-H45: 1.080
- C20-H46: 1.079
- C21-H47: 1.079
- C22-H48: 1.084
- O24-H49: 0.960

angle: value (degrees)
- O1-S2-O3: 122.2
- O1-S2-N4: 106.0
- O1-S2-C19: 106.6
- O3-S2-N4: 107.5
- O3-S2-C19: 106.5
- N4-S2-C19: 107.3
- S2-N4-C5: 121.9
- N4-C5-C6: 109.9
- N4-C5-C18: 112.4
- C6-C5-C18: 110.8
- C5-C6-C7: 111.8
- C6-C7-C8: 111.6
- C7-C8-C9: 115.5
- C7-C8-C11: 120.6